## Reaction energies (calculated, gas phase, 298.15 K, ±2 kJ/mol)

reaction: type | ΔH (kJ/mol) | ΔG (kJ/mol)
C=CC=C(C=O)COC + C=C (ethylene) -> COCC1(C=O)C=CCCC1: Diels-Alder reaction with ethylene | -155 | -97
C=CC=C(C=O)N(C)C + NO (hydroxylamine) -> C=CC=C(C=NO)N(C)C + O (water): oxime formation | -55 | -48
C=CC=C(C=O)OC + [H][H] (hydrogen) -> C=CCC(C=O)OC: hydrogenation of the C=C bond | -82 | -47
C=CC=C(C=O)P(C)C + O (water) -> CC(O)C=C(C=O)P(C)C: addition of water to the C=C bond | -29 | 16
C=CC=C(C=O)SC + [H][H] (hydrogen) -> C=CCC(C=O)SC: hydrogenation of the C=C bond | -89 | -52
C=CC=C(Cl)C=O + BrBr (bromine) -> O=CC(Cl)=CC(Br)CBr: addition of bromine to the C=C bond | -97 | -50
C=CC=C(F)C=O + BrBr (bromine) -> C=CC(Br)C(F)(Br)C=O: addition of bromine to the C=C bond | -71 | -24
C=CC=C(O)C=O + OO (hydrogen peroxide) -> C=CC=C(O)C(=O)O + O (water): oxidation of the C(=O)-H group with hydrogen peroxide | -354 | -348
C=CC=C(S)C=O + C (methane) -> C=C(S)C=O + C=CC (propene): exchange of groups with methane | 42 | 34
C=CC=CC(=O)Br + C=C (ethylene) -> O=C(Br)C1C=CCCC1: Diels-Alder reaction with ethylene | -159 | -100
C=CC=CC(=O)C(=C)C + C=CC=C (1,3-butadiene) -> C=C(C)C(=O)C=CC1CC=CCC1: Diels-Alder reaction with 1,3-butadiene | -149 | -88
C=CC=CC(=O)C(N)=O + Br (hydrogen bromide) -> C=CC(Br)CC(=O)C(N)=O: addition of hydrogen bromide to the C=C bond | -41 | 4